Computed bond strengths (isolated molecules, 298.15 K, machine-learned potential, ±2 kJ/mol)

CSc1nc(C(F)(F)F)cs1:

bond	radicals formed	bond dissociation enthalpy (kJ/mol)
C-F	CSc1nc([C](F)F)cs1 + [F]	502.9
C-H	CSc1nc(C(F)(F)F)[c]s1 + [H]	501.9
C-C	CSc1n[c]cs1 + F[C](F)F	465.5
C-H	[CH2]Sc1nc(C(F)(F)F)cs1 + [H]	401.9
C-S	C[S] + FC(F)(F)c1cs[c]n1	370.5
C-S	[CH3] + FC(F)(F)c1csc([S])n1	294.6

CSc1nc(C(N)=O)cs1:

bond	radicals formed	bond dissociation enthalpy (kJ/mol)
C-H	CSc1nc(C(N)=O)[c]s1 + [H]	504.4
N-H	CSc1nc(C([NH])=O)cs1 + [H]	482.9
C-C	CSc1n[c]cs1 + N[C]=O	443.0
C-N	CSc1nc([C]=O)cs1 + [NH2]	431.8
C-H	[CH2]Sc1nc(C(N)=O)cs1 + [H]	400.4
C-S	C[S] + NC(=O)c1cs[c]n1	366.0
C-S	[CH3] + NC(=O)c1csc([S])n1	284.3

CSc1nc(C)cs1:

bond	radicals formed	bond dissociation enthalpy (kJ/mol)
C-H	CSc1nc(C)[c]s1 + [H]	495.4
C-C	CSc1n[c]cs1 + [CH3]	447.2
C-H	[CH2]Sc1nc(C)cs1 + [H]	398.8
C-H	[CH2]c1csc(SC)n1 + [H]	376.0
C-S	C[S] + Cc1cs[c]n1	363.1
C-S	[CH3] + Cc1csc([S])n1	281.5